**Electron affinities of radicals, computed (gas phase, 298.15 K, machine-learned potential, ±0.5 kcal/mol)**

| radical | anion | electron affinity (kcal/mol) |
| --- | --- | --- |
| C=CC(C)CC[N]C(C)=O | C=CC(C)CC[N-]C(C)=O | 62.1 |
| [CH2]C(=O)NCCC(C)C=C | C=CC(C)CCNC([CH2-])=O | 36.7 |